**Conformers (calculated, gas phase, atoms numbered as in the SMILES, hydrogens last, ±0.4 kJ/mol)**

CC[C@H]1N[C@H]1[N+](=O)[O-]

{"conformer": "1", "shape": "C1-C2-C3-N4 -158°; N4-C5-N6-O7 -175°", "delta_e_kj_per_mol": 0.0}
{"conformer": "2", "shape": "C1-C2-C3-N4 78°; N4-C5-N6-O7 -174°", "delta_e_kj_per_mol": 1.4}
{"conformer": "3", "shape": "C1-C2-C3-N4 -151°; N4-C5-N6-O7 13°", "delta_e_kj_per_mol": 7.7}
{"conformer": "4", "shape": "C1-C2-C3-N4 81°; N4-C5-N6-O7 -170°", "delta_e_kj_per_mol": 8.1}
{"conformer": "5", "shape": "C1-C2-C3-N4 -32°; N4-C5-N6-O7 154°", "delta_e_kj_per_mol": 19.9}

C1CC[C@H](CN[C@]23CCCC[C@H]2CCC3)[C@H]2CCCC[C@H]2C1

{"conformer": "1", "shape": "C3-C4-C5-N6 66°; C4-C5-N6-C7 -177°; C5-N6-C7-C8 -55°", "delta_e_kj_per_mol": 0.0}
{"conformer": "2", "shape": "C3-C4-C5-N6 64°; C4-C5-N6-C7 102°; C5-N6-C7-C8 -70°", "delta_e_kj_per_mol": 3.1}
{"conformer": "3", "shape": "C3-C4-C5-N6 65°; C4-C5-N6-C7 -172°; C5-N6-C7-C8 -171°", "delta_e_kj_per_mol": 12.0}
{"conformer": "4", "shape": "C3-C4-C5-N6 67°; C4-C5-N6-C7 60°; C5-N6-C7-C8 167°", "delta_e_kj_per_mol": 13.0}
{"conformer": "5", "shape": "C3-C4-C5-N6 173°; C4-C5-N6-C7 -175°; C5-N6-C7-C8 -62°", "delta_e_kj_per_mol": 14.6}

C1CC[C@H](CN[C@]23CCCC[C@@H]2CCC3)[C@@H]2CCCC[C@H]2C1

{"conformer": "1", "shape": "C3-C4-C5-N6 77°; C4-C5-N6-C7 -164°; C5-N6-C7-C8 -61°", "delta_e_kj_per_mol": 0.0}
{"conformer": "2", "shape": "C3-C4-C5-N6 -75°; C4-C5-N6-C7 -172°; C5-N6-C7-C8 -52°", "delta_e_kj_per_mol": 8.5}
{"conformer": "3", "shape": "C3-C4-C5-N6 -62°; C4-C5-N6-C7 -176°; C5-N6-C7-C8 -58°", "delta_e_kj_per_mol": 11.8}
{"conformer": "4", "shape": "C3-C4-C5-N6 60°; C4-C5-N6-C7 -174°; C5-N6-C7-C8 -51°", "delta_e_kj_per_mol": 14.5}
{"conformer": "5", "shape": "C3-C4-C5-N6 57°; C4-C5-N6-C7 163°; C5-N6-C7-C8 -78°", "delta_e_kj_per_mol": 14.9}